## Calculated conformers of CCCN(C)[C@]1(F)CC[C@](C(=O)O)(C(=O)OC)[C@H]1Cl (gas phase, atoms numbered as in the SMILES, hydrogens last, ±0.1 kcal/mol)

conformer	shape	relative energy (kcal/mol)
1	C1-C2-C3-N4 67°; C2-C3-N4-C5 84°; C3-N4-C6-F7 -60°; C9-C10-C11-O12 -162°; C10-C11-O13-H34 178°	0.00
2	C1-C2-C3-N4 -180°; C2-C3-N4-C5 82°; C3-N4-C6-F7 -52°; C9-C10-C11-O12 -154°; C10-C11-O13-H34 176°	0.41
3	C1-C2-C3-N4 -178°; C2-C3-N4-C5 85°; C3-N4-C6-F7 -62°; C9-C10-C11-O12 -161°; C10-C11-O13-H34 178°	0.76
4	C1-C2-C3-N4 -172°; C2-C3-N4-C5 -70°; C3-N4-C6-F7 67°; C9-C10-C11-O12 -159°; C10-C11-O13-H34 177°	1.24
5	C1-C2-C3-N4 57°; C2-C3-N4-C5 54°; C3-N4-C6-F7 -66°; C9-C10-C11-O12 -18°; C10-C11-O13-H34 -180°	3.07